## Vibrations (calculated, isolated molecules, harmonic)

### C=C(C)/C=C/C=C/C=C/N, C9H13N

Harmonic vibrations (cm^-1): 49, 62, 98, 141, 167, 212, 220, 264, 271, 312, 352, 400, 436, 462, 515, 564, 597, 602, 706, 822, 856, 858, 886, 899, 930, 970, 999, 1015, 1039, 1061, 1067, 1162, 1177, 1207, 1248, 1312, 1314, 1326, 1334, 1350, 1393, 1416, 1448, 1490, 1505, 1625, 1654, 1666, 1673, 1711, 3035, 3097, 3131, 3132, 3140, 3141, 3145, 3146, 3157, 3175, 3236, 3571, 3680
Zero-point energy: 518 kJ/mol
Entropy at 298.15 K (vibrations below 60 cm^-1 counted as 60): 440.0 J/(mol K)
Rotational constants (GHz): 6.672, 0.339, 0.324

### N#Cc1ccc([C@@H](Cl)CO)cc1, C9H8ClNO

Harmonic vibrations (cm^-1): 33, 60, 104, 145, 151, 184, 259, 293, 308, 392, 406, 444, 482, 510, 549, 567, 646, 706, 741, 757, 850, 855, 869, 970, 980, 992, 1040, 1076, 1108, 1131, 1199, 1206, 1222, 1223, 1284, 1293, 1324, 1355, 1391, 1426, 1445, 1501, 1548, 1613, 1662, 2282, 3022, 3098, 3115, 3186, 3196, 3212, 3213, 3809
Zero-point energy: 397 kJ/mol
Entropy at 298.15 K (vibrations below 60 cm^-1 counted as 60): 439.9 J/(mol K)
Rotational constants (GHz): 2.221, 0.366, 0.349

### CC(C)[C@@]1(Cl)CCC[C@H]1Cc1cncnn1, C12H18ClN3

Harmonic vibrations (cm^-1): 27, 38, 65, 68, 105, 136, 142, 204, 219, 229, 237, 245, 267, 328, 337, 360, 381, 398, 456, 466, 535, 550, 629, 647, 684, 704, 778, 789, 838, 846, 875, 893, 912, 927, 937, 939, 972, 987, 1000, 1031, 1034, 1056, 1080, 1087, 1097, 1114, 1131, 1154, 1169, 1195, 1220, 1224, 1240, 1251, 1266, 1291, 1300, 1314, 1333, 1350, 1356, 1359, 1370, 1384, 1407, 1415, 1423, 1445, 1485, 1489, 1495, 1498, 1501, 1511, 1519, 1521, 1560, 1614, 3022, 3040, 3042, 3044, 3055, 3065, 3072, 3082, 3109, 3110, 3113, 3118, 3122, 3125, 3129, 3134, 3159, 3210
Zero-point energy: 761 kJ/mol
Entropy at 298.15 K (vibrations below 60 cm^-1 counted as 60): 525.6 J/(mol K)
Rotational constants (GHz): 0.949, 0.269, 0.247

### CO[C@@H](C[Si](C)(C)C)C(=O)O, C7H16O3Si

Harmonic vibrations (cm^-1): 32, 73, 78, 109, 118, 157, 164, 170, 192, 193, 202, 214, 224, 242, 255, 308, 403, 491, 510, 590, 602, 675, 678, 681, 704, 707, 717, 748, 784, 808, 861, 865, 878, 913, 963, 1072, 1140, 1183, 1188, 1223, 1234, 1248, 1285, 1291, 1298, 1342, 1372, 1417, 1445, 1459, 1462, 1463, 1471, 1473, 1480, 1486, 1503, 1519, 1846, 2984, 3019, 3026, 3026, 3030, 3035, 3087, 3091, 3104, 3108, 3110, 3112, 3118, 3120, 3150, 3680
Zero-point energy: 592 kJ/mol
Entropy at 298.15 K (vibrations below 60 cm^-1 counted as 60): 506.4 J/(mol K)
Rotational constants (GHz): 1.178, 0.747, 0.584